## Calculated enthalpies of isomers (isolated molecules, 298.15 K)

### C11H15N3O (±0.011 eV)

| isomer | enthalpy above the lowest of these (eV) |
| --- | --- |
| CN(c1ccccn1)[C@@H]1CNC[C@H]1C=O | 0.000 |
| CN(c1ccccn1)[C@@H]1CNC[C@@H]1C=O | 0.088 |

### C7H17B (±0.016 eV)

| isomer | enthalpy above the lowest of these (eV) |
| --- | --- |
| CB(C)CC(C)(C)C | 0.000 |
| CCCBC(C)(C)C | 0.695 |

### C8H14O2 (±0.009 eV)

| isomer | enthalpy above the lowest of these (eV) |
| --- | --- |
| C=C(/C=C/COC)CCO | 0.000 |
| C=C(/C=C\COC)CCO | 0.092 |

### C12H14O2 (±0.01 eV)

| isomer | enthalpy above the lowest of these (eV) |
| --- | --- |
| O=C(/C=C/Cc1ccccc1)CCO | 0.000 |
| O=C(/C=C\Cc1ccccc1)CCO | 0.080 |

### C8H10N4OS3 (±0.03 eV)

| isomer | enthalpy above the lowest of these (eV) |
| --- | --- |
| Cc1nc(CCN)c(Sc2nsc(O)n2)s1 | 0.000 |
| CS[C@@H](NCOc1ncns1)c1cscn1 | 0.847 |
| CNc1nnc(Sc2cnc(CCO)s2)s1 | 1.430 |

### C2H5N3O (±0.013 eV)

| isomer | enthalpy above the lowest of these (eV) |
| --- | --- |
| N/N=C/C(N)=O | 0.000 |
| O[C@@H]1CN=NN1 | 1.009 |
| C[C@@H](O)N=[N+]=[N-] | 1.152 |
| [N-]=[N+]=NCCO | 1.473 |
| COCN=[N+]=[N-] | 1.807 |
| ON1CCN=N1 | 2.598 |

### C11H15N3O2 (±0.011 eV)

| isomer | enthalpy above the lowest of these (eV) |
| --- | --- |
| Nc1ccc([C@@H](N)C(=O)NC[C@H]2CO2)cc1 | 0.000 |
| Nc1ccc([C@@H](N)C(=O)NC[C@@H]2CO2)cc1 | 0.011 |

### C10H14FN3 (±0.01 eV)

| isomer | enthalpy above the lowest of these (eV) |
| --- | --- |
| NNc1cccc(NC[C@@H]2C[C@@H]2F)c1 | 0.000 |
| NNc1cccc(NC[C@@H]2C[C@H]2F)c1 | 0.002 |